Enthalpies of homolysis (computed, gas phase, 298.15 K, machine-learned potential, ±0.02 eV):

CC(C)C(CO)CCc1ccccc1

bond: radicals formed, enthalpy of homolysis (eV)
C-H: CC(C)C(CO)CCc1cc[c]cc1 + [H], 4.894
C-H: CC(C)C(CO)CCc1c[c]ccc1 + [H], 4.873
C-H: CC(C)C(CO)CCc1[c]cccc1 + [H], 4.861
O-H: CC(C)C(C[O])CCc1ccccc1 + [H], 4.514
C-C: [CH2]CC(CO)C(C)C + [c]1ccccc1, 4.433
C-H: [CH2]C(C)C(CO)CCc1ccccc1 + [H], 4.370
C-H: CC(C)C([CH]Cc1ccccc1)CO + [H], 4.249
C-H: CC(C)[C](CO)CCc1ccccc1 + [H], 4.181
C-H: C[C](C)C(CO)CCc1ccccc1 + [H], 4.115
C-H: CC(C)C([CH]O)CCc1ccccc1 + [H], 4.082
C-O: [CH2]C(CCc1ccccc1)C(C)C + [OH], 4.025
C-C: CC(C)[CH]CO + [CH2]Cc1ccccc1, 3.777
C-H: CC(C)C(CO)C[CH]c1ccccc1 + [H], 3.758
C-C: [CH3] + C[CH]C(CO)CCc1ccccc1, 3.744
C-C: C[CH]C + OC[CH]CCc1ccccc1, 3.680
C-C: CC(C)[CH]CCc1ccccc1 + [CH2]O, 3.621
C-C: [CH2]C(CO)C(C)C + [CH2]c1ccccc1, 3.285

c1ccc(Oc2ccncn2)cc1

C-H: [c]1cncnc1Oc1ccccc1 + [H], 5.013
C-H: [c]1ccccc1Oc1ccncn1 + [H], 4.932
C-H: [c]1ccc(Oc2ccncn2)cc1 + [H], 4.917
C-H: [c]1cccc(Oc2ccncn2)c1 + [H], 4.896
C-H: [c]1nccc(Oc2ccccc2)n1 + [H], 4.717
C-H: [c]1cc(Oc2ccccc2)ncn1 + [H], 4.680
C-O: [c]1ccccc1 + [O]c1ccncn1, 4.059
C-O: [O]c1ccccc1 + [c]1ccncn1, 3.556

N#CC1CC(=O)N(C=O)C1

C-C: [C]#N + O=CN1C[CH]CC1=O, 4.988
C-N: N#CC1C[N]C(=O)C1 + [CH]=O, 4.344
C-H: N#CC1CC(=O)N([C]=O)C1 + [H], 4.234
C-H: N#CC1[CH]C(=O)N(C=O)C1 + [H], 4.196
C-H: N#CC1[CH]N(C=O)C(=O)C1 + [H], 4.164
C-H: N#C[C]1CC(=O)N(C=O)C1 + [H], 3.897

CC(=O)Oc1cscc1O

C-H: CC(=O)Oc1cs[c]c1O + [H], 5.197
C-H: CC(=O)Oc1[c]scc1O + [H], 5.129
C-O: CC(=O)Oc1[c]csc1 + [OH], 4.884
C-O: CC([O])=O + Oc1[c]csc1, 4.422
C-H: [CH2]C(=O)Oc1cscc1O + [H], 4.218
C-C: [CH3] + O=[C]Oc1cscc1O, 4.111
O-H: CC(=O)Oc1cscc1[O] + [H], 3.603
C-O: C[C]=O + [O]c1cscc1O, 2.923

C=CCC(O)CC(=O)CC(N)=O

N-H: C=CCC(O)CC(=O)CC([NH])=O + [H], 4.946
C-H: [CH]=CCC(O)CC(=O)CC(N)=O + [H], 4.812
C-H: C=[C]CC(O)CC(=O)CC(N)=O + [H], 4.720
O-H: C=CCC([O])CC(=O)CC(N)=O + [H], 4.660
C-C: [CH]=C + [CH2]C(O)CC(=O)CC(N)=O, 4.410
C-N: C=CCC(O)CC(=O)C[C]=O + [NH2], 4.377
C-O: C=CC[CH]CC(=O)CC(N)=O + [OH], 4.248
C-H: C=CCC(O)[CH]C(=O)CC(N)=O + [H], 4.054
C-H: C=CC[C](O)CC(=O)CC(N)=O + [H], 4.044
C-H: C=CCC(O)CC(=O)[CH]C(N)=O + [H], 4.043
C-H: C=C[CH]C(O)CC(=O)CC(N)=O + [H], 3.812
C-C: [CH2]C(O)CC=C + NC(=O)C[C]=O, 3.785
C-C: C=CCC(O)C[C]=O + [CH2]C(N)=O, 3.558
C-C: C=CC[CH]O + [CH2]C(=O)CC(N)=O, 3.546
C-C: [CH2]C(=O)CC(O)CC=C + N[C]=O, 3.545
C-C: [CH2]C=C + NC(=O)CC(=O)C[CH]O, 3.049

N#Cc1ccc(CSC(=O)CC2CO2)cc1

C-C: [C]#N + O=C(CC1CO1)SCc1cc[c]cc1, 5.808
C-H: N#Cc1[c]cc(CSC(=O)CC2CO2)cc1 + [H], 4.967
C-H: N#Cc1c[c]c(CSC(=O)CC2CO2)cc1 + [H], 4.915
C-H: N#Cc1ccc(CSC(=O)CC2[CH]O2)cc1 + [H], 4.535
C-H: N#Cc1ccc(CSC(=O)C[C]2CO2)cc1 + [H], 4.472
C-C: N#Cc1cc[c]cc1 + [CH2]SC(=O)CC1CO1, 4.246
C-H: N#Cc1ccc(CSC(=O)[CH]C2CO2)cc1 + [H], 3.948
C-C: [CH2]C(=O)SCc1ccc(C#N)cc1 + [CH]1CO1, 3.910
C-H: N#Cc1ccc([CH]SC(=O)CC2CO2)cc1 + [H], 3.676
C-C: N#Cc1ccc(CS[C]=O)cc1 + [CH2]C1CO1, 3.498
C-S: N#Cc1ccc(C[S])cc1 + O=[C]CC1CO1, 3.345
C-S: [CH2]c1ccc(C#N)cc1 + O=C([S])CC1CO1, 2.828

CS(=O)(=O)C1CC(=O)N(C(N)=O)C1

N-H: CS(=O)(=O)C1CC(=O)N(C([NH])=O)C1 + [H], 5.056
C-N: CS(=O)(=O)C1CC(=O)N([C]=O)C1 + [NH2], 4.618
C-H: [CH2]S(=O)(=O)C1CC(=O)N(C(N)=O)C1 + [H], 4.543
C-N: CS(=O)(=O)C1C[N]C(=O)C1 + N[C]=O, 4.477
C-H: CS(=O)(=O)[C]1CC(=O)N(C(N)=O)C1 + [H], 4.263
C-H: CS(=O)(=O)C1[CH]C(=O)N(C(N)=O)C1 + [H], 4.081
C-H: CS(=O)(=O)C1[CH]N(C(N)=O)C(=O)C1 + [H], 4.048
C-S: [CH3] + NC(=O)N1CC([S](=O)=O)CC1=O, 3.153
C-S: C[S](=O)=O + NC(=O)N1C[CH]CC1=O, 2.967

Cc1cccc(S(=O)(=O)NCN)c1

C-H: Cc1cc[c]c(S(=O)(=O)NCN)c1 + [H], 4.966
C-H: Cc1[c]c(S(=O)(=O)NCN)ccc1 + [H], 4.943
C-H: Cc1c[c]cc(S(=O)(=O)NCN)c1 + [H], 4.901
C-H: Cc1[c]ccc(S(=O)(=O)NCN)c1 + [H], 4.899
C-C: [CH3] + NCNS(=O)(=O)c1c[c]ccc1, 4.568
N-H: Cc1cccc(S(=O)(=O)NC[NH])c1 + [H], 4.462
N-H: Cc1cccc(S(=O)(=O)[N]CN)c1 + [H], 4.420
C-H: Cc1cccc(S(=O)(=O)N[CH]N)c1 + [H], 3.996
C-H: [CH2]c1cccc(S(=O)(=O)NCN)c1 + [H], 3.901
C-N: Cc1cccc(S([NH])(=O)=O)c1 + [CH2]N, 3.724
C-S: Cc1c[c]ccc1 + NCN[S](=O)=O, 3.682
C-N: [CH2]NS(=O)(=O)c1cccc(C)c1 + [NH2], 3.677
N-S: Cc1cccc([S](=O)=O)c1 + [NH]CN, 3.224